Bond strengths of O=C1CC(CO)CN1CO (calculated, isolated molecules, 298.15 K, from a machine-learned potential, ±0.02 eV):

bond	radicals formed	bond dissociation enthalpy (eV)
C-C	O=C1C[CH]CN1CO + [CH2]O	3.707
C-O	[CH2]N1CC(CO)CC1=O + hydroxyl radical, [OH]	3.947
C-H	O=C1CC(CO)CN1[CH]O + hydrogen atom, [H]	3.962
C-H	O=C1CC(CO)[CH]N1CO + hydrogen atom, [H]	4.079
C-O	[CH2]C1CC(=O)N(CO)C1 + hydroxyl radical, [OH]	4.107
C-H	O=C1CC([CH]O)CN1CO + hydrogen atom, [H]	4.140
C-H	O=C1[CH]C(CO)CN1CO + hydrogen atom, [H]	4.141
C-N	O=C1CC(CO)C[N]1 + [CH2]O	4.173
C-H	O=C1C[C](CO)CN1CO + hydrogen atom, [H]	4.255
O-H	[O]CC1CC(=O)N(CO)C1 + hydrogen atom, [H]	4.562
O-H	[O]CN1CC(CO)CC1=O + hydrogen atom, [H]	4.641